# Computed proton affinities of O=C1CCC(F)CC1C(F)(F)F (gas phase, 298.15 K, machine-learned potential, ±2 kJ/mol)

ion formed	atom	proton affinity (kJ/mol)
[OH+]=C1CCC(F)CC1C(F)(F)F	O	797.1